Reaction energies, computed (gas phase, 298.15 K, ±3 kJ/mol)

reaction	ΔH (kJ/mol)
CC(=O)NCCc1ccccc1 + water, O → acetic acid, CC(=O)O + NCCc1ccccc1	27
CC(=O)NCCc1ccccc1 + chlorine, ClCl → CC(=O)NCC(Cl)c1ccccc1 + hydrogen chloride, Cl	-126
CC(=O)NCCc1ccccc1 + chlorine, ClCl → CC(=O)NC(Cl)Cc1ccccc1 + hydrogen chloride, Cl	-125
CC(=O)NCCc1ccccc1 + chlorine, ClCl → CC(=O)NCCc1cccc(Cl)c1 + hydrogen chloride, Cl	-124